Relaxed molecules: computed positions (Å); atoms in the order of the SMILES, hydrogens last

atom x y z
C1 -0.315 -2.514 -0.673
C2 -0.178 -1.233 -1.025
C3 -1.247 -0.476 -1.753
C4 1.074 -0.498 -0.659
Br5 2.103 -0.126 -2.302
C6 0.851 0.814 0.072
C7 0.133 0.592 1.399
C8 -0.110 1.882 2.140
F9 -0.954 2.697 1.392
H10 -1.214 -3.067 -0.911
H11 0.470 -3.040 -0.148
H12 -2.056 -1.143 -2.044
H13 -0.842 -0.005 -2.649
H14 -1.664 0.316 -1.129
H15 1.733 -1.149 -0.088
H16 0.272 1.493 -0.554
H17 1.817 1.288 0.250
H18 0.727 -0.063 2.043
H19 -0.824 0.091 1.238
H20 0.817 2.435 2.297
H21 -0.594 1.707 3.100

Bonds of each atom but hydrogen, with their lengths:
C1: C2 1.336, H10 1.082, H11 1.081
C2: C1 1.336, C3 1.499, C4 1.497
C3: C2 1.499, H12 1.088, H13 1.090, H14 1.091
C4: C2 1.497, Br5 1.974, C6 1.518, H15 1.088
Br5: C4 1.974
C6: C4 1.518, C7 1.525, H16 1.090, H17 1.091
C7: C6 1.525, C8 1.507, H18 1.094, H19 1.092
C8: C7 1.507, F9 1.391, H20 1.091, H21 1.089
F9: C8 1.391

Double bond: C1=C2

SMILES: C=C(C)[C@@H](Br)CCCF

---

atom x y z
C1 1.139 -1.655 0.052
C2 0.021 -0.694 -0.315
C3 0.434 0.278 -1.411
O4 1.024 0.024 -2.428
N5 -0.008 1.540 -1.042
C6 -0.586 1.600 0.211
O7 -1.058 2.582 0.721
C8 -0.466 0.211 0.822
S9 -2.033 -0.354 1.521
H10 1.993 -1.113 0.455
H11 0.795 -2.365 0.801
H12 1.467 -2.201 -0.829
H13 -0.826 -1.252 -0.724
H14 0.099 2.349 -1.632
H15 0.286 0.270 1.609
H16 -2.281 0.778 2.193

Bonds of each atom but hydrogen, with their lengths:
C1: C2 1.519, H10 1.089, H11 1.088, H12 1.087
C2: C1 1.519, C3 1.522, C8 1.533, H13 1.094
C3: C2 1.522, O4 1.203, N5 1.387
O4: C3 1.203
N5: C3 1.387, C6 1.381, H14 1.007
C6: N5 1.381, O7 1.203, C8 1.522
O7: C6 1.203
C8: C2 1.533, C6 1.522, S9 1.806, H15 1.090
S9: C8 1.806, H16 1.340

Double bonds: C3=O4, C6=O7

SMILES: C[C@@H]1C(=O)NC(=O)[C@H]1S